Calculated proton affinities (isolated molecules, 298.15 K, from a machine-learned potential, ±0.6 kcal/mol)

CC(=O)Oc1cccc(OCC(F)(F)F)c1:

ion formed	atom	proton affinity (kcal/mol)
CC(=[OH+])Oc1cccc(OCC(F)(F)F)c1	O	198.4
CC(=O)Oc1cccc([OH+]CC(F)(F)F)c1	O	179.7

CC(=O)Oc1cccc(OCC2CC2)c1:

ion formed	atom	proton affinity (kcal/mol)
CC(=[OH+])Oc1cccc(OCC2CC2)c1	O	204.3
CC(=O)Oc1cccc([OH+]CC2CC2)c1	O	197.3
CC(=O)[OH+]c1cccc(OCC2CC2)c1	O	185.3

CC(=O)Oc1cccc(OCC=O)c1:

ion formed	atom	proton affinity (kcal/mol)
CC(=[OH+])Oc1cccc(OCC=O)c1	O	203.6
CC(=O)Oc1cccc(OCC=[OH+])c1	O	196.6
CC(=O)Oc1cccc([OH+]CC=O)c1	O	193.0
CC(=O)[OH+]c1cccc(OCC=O)c1	O	181.4

CC(=O)Oc1cccc(OCCN)c1:

ion formed	atom	proton affinity (kcal/mol)
CC(=O)Oc1cccc(OCC[NH3+])c1	N	229.9
CC(=[OH+])Oc1cccc(OCCN)c1	O	203.1
CC(=O)[OH+]c1cccc(OCCN)c1	O	184.5

CC(=O)Oc1cccc(OCCl)c1:

ion formed	atom	proton affinity (kcal/mol)
CC(=[OH+])Oc1cccc(OCCl)c1	O	200.3
CC(=O)[OH+]c1cccc(OCCl)c1	O	181.2
CC(=O)Oc1cccc([OH+]CCl)c1	O	181.0

CC(=O)Oc1cccc(OCF)c1:

ion formed	atom	proton affinity (kcal/mol)
CC(=[OH+])Oc1cccc(OCF)c1	O	198.7
CC(=O)[OH+]c1cccc(OCF)c1	O	181.0
CC(=O)Oc1cccc([OH+]CF)c1	O	180.1

CC(=O)Oc1cccc(OCN(C)C)c1:

ion formed	atom	proton affinity (kcal/mol)
CC(=O)Oc1cccc(OC[NH+](C)C)c1	N	232.0
CC(=[OH+])Oc1cccc(OCN(C)C)c1	O	203.7
CC(=O)[OH+]c1cccc(OCN(C)C)c1	O	185.1

CC(=O)Oc1cccc(OCO)c1:

ion formed	atom	proton affinity (kcal/mol)
CC(=[OH+])Oc1cccc(OCO)c1	O	202.8
CC(=O)Oc1cccc(OC[OH2+])c1	O	195.9
CC(=O)Oc1cccc([OH+]CO)c1	O	189.9
CC(=O)[OH+]c1cccc(OCO)c1	O	183.7